## Effects of one substituent, calculated (isolated molecules, 298.15 K, machine-learned potential, ±0.6 kcal/mol)

### Bond dissociation enthalpy

| substituent | molecule | product | bond dissociation enthalpy (kcal/mol) |
| --- | --- | --- | --- |
| dimethylphosphino | CP(C)C1=CC(P(C)C)C1 | CP(C)C1=[C]C(P(C)C)C1 + [H] | 110.8 |
| silyl | CP(C)C1=CC([SiH3])C1 | CP(C)C1=[C]C([SiH3])C1 + [H] | 111.2 |
| isopropenyl | C=C(C)C1C=C(P(C)C)C1 | C=C(C)C1[C]=C(P(C)C)C1 + [H] | 111.3 |
| 4-chlorophenyl | CP(C)C1=CC(c2ccc(Cl)cc2)C1 | CP(C)C1=[C]C(c2ccc(Cl)cc2)C1 + [H] | 111.3 |
| formyl | CP(C)C1=CC(C=O)C1 | CP(C)C1=[C]C(C=O)C1 + [H] | 112.0 |

### Hydration of the carbonyl group with O

| substituent | molecule | product | reaction enthalpy (kcal/mol) |
| --- | --- | --- | --- |
| nitro | NCCC(=O)c1cccc([N+](=O)[O-])c1 | NCCC(O)(O)c1cccc([N+](=O)[O-])c1 | -7.5 |
| carboxy | NCCC(=O)c1cccc(C(=O)O)c1 | NCCC(O)(O)c1cccc(C(=O)O)c1 | -6.5 |
| carbamoyl | NCCC(=O)c1cccc(C(N)=O)c1 | NCCC(O)(O)c1cccc(C(N)=O)c1 | -6.4 |
| methyl | Cc1cccc(C(=O)CCN)c1 | Cc1cccc(C(O)(O)CCN)c1 | -5.8 |
| isopropyl | CC(C)c1cccc(C(=O)CCN)c1 | CC(C)c1cccc(C(O)(O)CCN)c1 | -5.8 |

### Proton affinity

| substituent | molecule | product | proton affinity (kcal/mol) |
| --- | --- | --- | --- |
| carboxy | Cc1cnc(C(=O)O)cn1 | Cc1cnc(C(=O)O)c[nH+]1 | 208.3 |
| methylthio | CSc1cnc(C)cn1 | CSc1c[nH+]c(C)cn1 | 218.2 |
| cyclopropyl | Cc1cnc(C2CC2)cn1 | Cc1cnc(C2CC2)c[nH+]1 | 220.3 |
| benzyl | Cc1cnc(Cc2ccccc2)cn1 | Cc1cnc(Cc2ccccc2)c[nH+]1 | 221.1 |
| aminomethyl | Cc1cnc(CN)cn1 | Cc1cnc(CN)c[nH+]1 | 221.3 |